Reaction thermochemistry (computed, isolated molecules, 298.15 K, ±0.03 eV)

| reaction | heat of reaction (eV) | Gibbs energy of reaction (eV) |
| --- | --- | --- |
| NC1(Cl)CCCCO1 + Cl = NC1CCCCO1 + ClCl | 1.551 | 1.518 |
| NCC1CCC(Cl)C(F)O1 + Cl = NCC1CCCC(F)O1 + ClCl | 1.264 | 1.237 |
| CC1CCCC(N)O1 + CN = NCC1CCCC(N)O1 + C | -0.222 | -0.133 |
| NCC1CCCC(O)(Cl)O1 + Cl = NCC1CCCC(O)O1 + ClCl | 1.563 | 1.529 |